Calculated geometry and vibrations (isolated molecules, Å, at the energy minimum)

CN(C)[C@H](O)[C@H]1S[C@@](F)(C(F)(F)F)CCN1C(F)F, C9H14F6N2OS

33
CN(C)[C@H](O)[C@H]1S[C@@](F)(C(F)(F)F)CCN1C(F)F C9H14F6N2OS
F 2.69 -0.49 1.27
C 1.82 1.53 -0.66
F -0.38 3.29 -0.12
H -3.87 -1.97 1.25
S 0.56 -1.32 -0.01
H -1.39 2.16 -1.44
C 2.30 -0.85 -0.02
H -4.14 -0.23 1.01
H 1.98 1.86 0.37
H 2.48 -0.03 -1.98
H -2.22 0.30 2.57
C -0.16 0.37 0.11
C -1.68 0.17 -0.04
H 2.13 2.33 -1.32
H 0.07 0.75 1.11
F 0.20 3.08 -2.21
C 2.65 0.29 -0.95
H -3.81 -1.28 -0.38
O -2.02 -0.07 -1.37
H -0.76 -0.71 2.40
H -2.18 1.11 0.23
F 2.89 -2.50 -1.60
F 4.43 -1.84 -0.25
F 2.84 -3.11 0.46
C -1.83 -0.67 2.22
C 3.12 -2.10 -0.35
H -2.30 -1.45 2.81
H -1.46 -0.78 -1.70
N 0.40 1.25 -0.90
N -2.13 -0.91 0.82
C -0.36 2.40 -1.18
H 3.70 0.52 -0.81
C -3.57 -1.10 0.66

Frequencies (harmonic, cm-1): 40, 44, 59, 66, 92, 107, 124, 142, 157, 185, 189, 219, 231, 243, 270, 306, 310, 322, 326, 342, 364, 374, 386, 421, 445, 452, 467, 544, 552, 557, 562, 586, 633, 680, 736, 742, 792, 834, 880, 922, 952, 980, 1000, 1020, 1034, 1068, 1070, 1115, 1121, 1140, 1146, 1157, 1188, 1197, 1219, 1228, 1236, 1246, 1265, 1288, 1300, 1316, 1333, 1344, 1374, 1378, 1400, 1413, 1425, 1440, 1444, 1465, 1475, 1475, 1497, 1503, 1512, 1517, 1525, 2949, 2956, 2961, 3017, 3031, 3069, 3099, 3104, 3132, 3141, 3146, 3170, 3193, 3772
Zero-point energy: 156.2 kcal/mol
Entropy at 298.15 K (vibrations below 60 cm^-1 counted as 60): 588.9 J/(mol K)
Rotational constants (GHz): 0.453, 0.259, 0.195

CN(C)[C@H](O)[C@@H]1S[C@](F)(C(F)(F)F)CCN1C(F)F, C9H14F6N2OS

33
CN(C)[C@H](O)[C@@H]1S[C@](F)(C(F)(F)F)CCN1C(F)F C9H14F6N2OS
H -1.80 -1.83 -1.51
F 1.36 1.29 -3.64
C 1.17 1.47 2.04
C 0.57 -0.56 -2.40
F 1.01 -0.54 -4.72
N 0.20 0.45 2.41
F -1.55 1.94 -0.60
C -0.90 -0.21 -2.61
F -3.25 0.92 0.26
H 2.21 1.12 2.12
H -0.47 -0.56 4.11
O 1.53 -1.45 1.80
C 0.27 0.18 3.84
C -0.08 -0.73 0.18
H -2.82 -0.41 -1.68
H 1.26 -0.18 4.15
H -1.21 -0.66 -3.55
N -1.42 -0.33 -0.14
H -0.98 0.87 -2.69
H -1.53 1.18 1.26
H 2.13 -1.16 1.10
H 1.04 2.32 2.71
S 1.22 0.10 -0.85
C -1.80 -0.74 -1.49
H 0.05 1.10 4.38
H -0.44 -1.45 2.11
F 2.71 -0.37 -3.40
H -0.00 -1.77 -0.14
C 1.43 -0.03 -3.56
F 0.71 -1.94 -2.44
C 0.29 -0.78 1.67
H 0.99 1.82 1.02
C -1.90 0.93 0.27

Frequencies (harmonic, cm-1): 49, 51, 55, 65, 80, 94, 122, 153, 155, 184, 208, 223, 233, 242, 269, 284, 305, 311, 320, 330, 352, 359, 380, 416, 434, 441, 471, 540, 556, 584, 596, 621, 636, 674, 713, 736, 745, 828, 862, 890, 969, 980, 999, 1013, 1032, 1038, 1072, 1111, 1119, 1121, 1143, 1155, 1194, 1198, 1211, 1230, 1238, 1244, 1256, 1284, 1298, 1314, 1332, 1358, 1395, 1400, 1412, 1417, 1431, 1442, 1446, 1457, 1480, 1483, 1494, 1505, 1512, 1515, 1529, 2992, 3006, 3067, 3070, 3071, 3084, 3091, 3095, 3129, 3133, 3136, 3146, 3181, 3772
Zero-point energy: 156.3 kcal/mol
Entropy at 298.15 K (vibrations below 60 cm^-1 counted as 60): 591.2 J/(mol K)
Rotational constants (GHz): 0.528, 0.250, 0.209

CN(C)[C@H](O)CCOc1ccc(S(C)(=O)=O)c(C(N)(F)F)c1, C13H20F2N2O4S

42
CN(C)[C@H](O)CCOc1ccc(S(C)(=O)=O)c(C(N)(F)F)c1 C13H20F2N2O4S
O -2.14 -4.08 1.73
H -1.50 -1.27 -3.39
H -0.12 -5.52 -0.75
C -0.40 2.58 -0.94
H -0.80 -6.36 0.67
H 0.94 2.30 -2.61
F 0.62 -3.09 1.96
C -0.12 -0.63 -0.36
C -0.01 -1.88 1.77
H 0.43 0.12 0.17
H 0.39 -5.03 0.90
F 0.99 -0.97 1.99
C -0.46 -1.80 0.31
O -0.18 0.66 -2.42
C 2.67 3.73 -0.22
H -0.39 5.33 0.60
C 0.24 3.89 -0.48
H 0.24 2.96 1.94
O -2.79 -4.82 -0.54
H 1.40 1.83 1.21
C -0.49 -0.44 -1.69
C -1.20 -2.79 -0.35
N 1.37 3.82 0.41
H 3.44 3.96 0.51
H -0.76 2.03 -0.07
H -0.66 -1.64 3.62
C -1.57 -2.58 -1.69
C -0.42 -5.41 0.29
H 1.96 3.12 2.28
H 1.36 1.32 -1.21
H 2.90 2.74 -0.64
H 2.74 4.46 -1.03
H -1.27 2.83 -1.54
O -0.81 4.59 0.15
H 0.59 4.44 -1.36
S -1.79 -4.30 0.35
C -1.22 -1.42 -2.36
N -1.03 -1.62 2.68
H -2.15 -3.34 -2.18
C 0.53 1.72 -1.78
C 1.23 2.88 1.51
H -1.77 -2.30 2.58

Frequencies (harmonic, cm-1): 17, 26, 35, 60, 88, 90, 97, 118, 141, 172, 178, 184, 198, 202, 218, 235, 256, 268, 279, 299, 308, 310, 335, 351, 358, 366, 377, 379, 397, 454, 466, 471, 492, 518, 524, 554, 562, 582, 608, 641, 661, 670, 724, 742, 776, 788, 847, 854, 861, 889, 902, 975, 982, 985, 995, 1009, 1035, 1050, 1065, 1074, 1078, 1093, 1104, 1120, 1128, 1146, 1180, 1184, 1187, 1235, 1269, 1273, 1282, 1288, 1315, 1318, 1328, 1337, 1351, 1354, 1369, 1401, 1404, 1425, 1444, 1448, 1456, 1458, 1470, 1477, 1491, 1498, 1507, 1516, 1527, 1529, 1536, 1619, 1647, 1668, 2966, 2970, 2994, 3053, 3067, 3068, 3072, 3082, 3102, 3120, 3123, 3137, 3166, 3206, 3209, 3223, 3258, 3503, 3598, 3818
Zero-point energy: 212.0 kcal/mol
Entropy at 298.15 K (vibrations below 60 cm^-1 counted as 60): 651.1 J/(mol K)
Rotational constants (GHz): 0.504, 0.133, 0.117

CN(C)[C@H](O)Cc1nncs1, C6H11N3OS

22
CN(C)[C@H](O)Cc1nncs1 C6H11N3OS
C 2.19 -1.85 -0.05
S -3.29 1.16 -1.04
H 2.10 -1.95 -1.13
N 0.91 -1.43 0.51
H -3.69 3.15 -2.44
N -1.69 2.96 -1.87
H -1.60 -0.89 0.14
H 2.45 -2.82 0.37
H 0.47 -0.44 -1.22
C 1.02 -1.30 1.96
H 0.05 -1.08 2.40
O 1.25 0.87 0.17
H 1.34 -2.26 2.36
C -1.62 1.10 -0.62
C -1.02 0.03 0.24
N -0.94 2.09 -1.13
C -2.94 2.60 -1.91
C 0.43 -0.25 -0.14
H 1.73 -0.53 2.27
H 0.90 1.62 -0.33
H 3.00 -1.15 0.18
H -1.07 0.36 1.28

Frequencies (harmonic, cm-1): 26, 68, 82, 126, 221, 232, 245, 260, 273, 292, 352, 438, 506, 564, 575, 600, 624, 632, 748, 779, 827, 873, 889, 914, 1038, 1056, 1070, 1080, 1098, 1121, 1155, 1191, 1211, 1247, 1261, 1308, 1340, 1360, 1387, 1441, 1446, 1450, 1470, 1486, 1492, 1506, 1507, 1513, 1528, 3000, 3009, 3012, 3060, 3085, 3095, 3115, 3123, 3130, 3248, 3712
Zero-point energy: 112.2 kcal/mol
Entropy at 298.15 K (vibrations below 60 cm^-1 counted as 60): 438.4 J/(mol K)
Rotational constants (GHz): 2.521, 0.477, 0.436

CN(C)[C@H](O)Sc1nccnn1, C6H10N4OS

22
CN(C)[C@H](O)Sc1nccnn1 C6H10N4OS
H -1.40 -0.88 0.09
H 2.60 -2.23 -3.16
S 1.02 0.42 1.31
C -2.07 0.75 2.14
H -1.54 -0.13 2.52
H -3.14 0.55 2.14
H -0.26 2.39 1.53
C -1.94 0.05 -0.16
H -1.88 1.59 2.81
C 1.53 -0.42 -0.13
H 0.24 1.54 -1.08
C 2.31 -1.72 -2.26
C -0.35 1.65 0.73
N 1.05 -0.06 -1.33
H -1.67 0.36 -1.16
O -0.03 2.24 -0.46
H -3.01 -0.16 -0.13
H 3.52 -2.86 -0.87
N 1.45 -0.72 -2.41
N 2.42 -1.41 0.08
C 2.80 -2.06 -1.00
N -1.66 1.11 0.79

Frequencies (harmonic, cm-1): 37, 68, 97, 156, 177, 193, 242, 262, 290, 300, 367, 373, 426, 433, 480, 488, 560, 639, 658, 721, 789, 802, 865, 872, 1000, 1010, 1050, 1061, 1078, 1117, 1121, 1158, 1172, 1190, 1227, 1248, 1270, 1347, 1363, 1408, 1416, 1443, 1473, 1489, 1500, 1504, 1508, 1526, 1567, 1587, 2963, 2980, 3082, 3089, 3094, 3127, 3151, 3178, 3215, 3496
Zero-point energy: 107.9 kcal/mol
Entropy at 298.15 K (vibrations below 60 cm^-1 counted as 60): 446.3 J/(mol K)
Rotational constants (GHz): 1.660, 0.549, 0.505

CN(C)[C@H](O)c1cnnc([C@@H](O)c2ccnc(C(=O)O)c2)c1, C14H16N4O4

38
CN(C)[C@H](O)c1cnnc([C@@H](O)c2ccnc(C(=O)O)c2)c1 C14H16N4O4
N 2.71 -1.60 -0.38
C 0.55 -0.96 -2.84
C -3.34 1.39 0.60
C 2.68 -0.68 -1.51
C -1.08 1.27 1.35
H 4.21 0.17 -0.74
C -1.51 2.13 -1.00
H -4.77 0.69 2.04
O 3.41 0.48 -1.19
H 3.14 -1.22 -2.35
N -0.70 -0.68 -3.18
H -2.16 -0.17 4.50
C -1.99 1.60 0.34
O -2.59 2.51 -1.82
H 1.20 1.49 -0.64
C 0.67 0.84 -1.32
H 2.30 -0.11 1.04
C -1.56 0.73 2.52
H -0.02 1.41 1.25
C 2.00 -1.13 0.80
H 0.98 -1.81 -3.36
N -2.86 0.52 2.78
C -3.73 0.86 1.82
C 2.29 -2.95 -0.74
H 0.91 -1.16 0.68
H -4.07 1.64 -0.15
C -0.66 1.07 -1.67
H 2.85 -3.29 -1.61
H 2.26 -1.77 1.64
H 2.50 -3.61 0.09
H 1.22 -3.02 -0.97
H -2.70 1.78 -2.45
N -1.31 0.34 -2.57
C -0.61 0.30 3.60
H -0.90 3.02 -0.82
O 0.59 0.38 3.49
C 1.30 -0.24 -1.90
O -1.20 -0.21 4.68

Frequencies (harmonic, cm-1): 12, 30, 40, 52, 84, 95, 100, 137, 148, 160, 197, 236, 249, 264, 268, 277, 284, 300, 326, 352, 374, 406, 410, 419, 421, 437, 500, 530, 532, 542, 567, 612, 650, 679, 681, 698, 739, 754, 772, 800, 806, 821, 852, 887, 912, 925, 943, 962, 969, 1005, 1018, 1041, 1043, 1066, 1108, 1113, 1120, 1127, 1140, 1144, 1168, 1190, 1202, 1205, 1214, 1258, 1264, 1278, 1301, 1305, 1316, 1319, 1340, 1396, 1398, 1404, 1436, 1443, 1449, 1464, 1469, 1477, 1491, 1507, 1510, 1510, 1527, 1594, 1608, 1642, 1656, 1827, 2966, 2975, 3013, 3044, 3079, 3101, 3126, 3150, 3180, 3189, 3207, 3220, 3228, 3599, 3675, 3809
Zero-point energy: 188.5 kcal/mol
Entropy at 298.15 K (vibrations below 60 cm^-1 counted as 60): 602.5 J/(mol K)
Rotational constants (GHz): 0.354, 0.231, 0.161